## Computed conformers (gas phase, atoms numbered as in the SMILES, hydrogens last, from a machine-learned potential, ±0.1 kcal/mol)

### COC[C@@H](Cc1ccc(F)cc1)C(=O)O

{"conformer": "1", "shape": "C1-O2-C3-C4 -179°; O2-C3-C4-C5 56°; C3-C4-C5-C6 58°; C4-C5-C6-C7 89°; C3-C4-C13-O14 -166°", "relative_energy_kcal_per_mol": 0.00}
{"conformer": "2", "shape": "C1-O2-C3-C4 176°; O2-C3-C4-C5 178°; C3-C4-C5-C6 -180°; C4-C5-C6-C7 -98°; C3-C4-C13-O14 -60°", "relative_energy_kcal_per_mol": 0.14}
{"conformer": "3", "shape": "C1-O2-C3-C4 -179°; O2-C3-C4-C5 64°; C3-C4-C5-C6 -175°; C4-C5-C6-C7 82°; C3-C4-C13-O14 -76°", "relative_energy_kcal_per_mol": 0.20}
{"conformer": "4", "shape": "C1-O2-C3-C4 -178°; O2-C3-C4-C5 -58°; C3-C4-C5-C6 -59°; C4-C5-C6-C7 100°; C3-C4-C13-O14 143°; hydrogen bond O15-H···O2 1.81 Å", "relative_energy_kcal_per_mol": 0.34}
{"conformer": "5", "shape": "C1-O2-C3-C4 -176°; O2-C3-C4-C5 -57°; C3-C4-C5-C6 -58°; C4-C5-C6-C7 99°; C3-C4-C13-O14 49°", "relative_energy_kcal_per_mol": 0.42}

### COC[C@@H](Cc1cccs1)C(=O)O

{"conformer": "1", "shape": "C1-O2-C3-C4 -177°; O2-C3-C4-C5 56°; C3-C4-C5-C6 58°; C4-C5-C6-C7 -93°; C3-C4-C11-O12 4°", "relative_energy_kcal_per_mol": 0.00}
{"conformer": "2", "shape": "C1-O2-C3-C4 176°; O2-C3-C4-C5 -59°; C3-C4-C5-C6 -57°; C4-C5-C6-C7 -79°; C3-C4-C11-O12 -128°", "relative_energy_kcal_per_mol": 0.15}
{"conformer": "3", "shape": "C1-O2-C3-C4 175°; O2-C3-C4-C5 169°; C3-C4-C5-C6 52°; C4-C5-C6-C7 76°; C3-C4-C11-O12 -144°; hydrogen bond O13-H···O2 1.77 Å", "relative_energy_kcal_per_mol": 0.27}
{"conformer": "4", "shape": "C1-O2-C3-C4 -175°; O2-C3-C4-C5 56°; C3-C4-C5-C6 51°; C4-C5-C6-C7 -100°; C3-C4-C11-O12 -148°", "relative_energy_kcal_per_mol": 0.56}
{"conformer": "5", "shape": "C1-O2-C3-C4 178°; O2-C3-C4-C5 -58°; C3-C4-C5-C6 -54°; C4-C5-C6-C7 105°; C3-C4-C11-O12 143°; hydrogen bond O13-H···O2 1.80 Å", "relative_energy_kcal_per_mol": 0.67}

### COC[C@@H](N)C(=O)O

{"conformer": "1", "shape": "C1-O2-C3-C4 -173°; O2-C3-C4-N5 -51°; C3-C4-N5-H15 -92°; C3-C4-C6-O7 45°; C4-C6-O8-H17 3°; hydrogen bond O8-H···N5 1.90 Å", "relative_energy_kcal_per_mol": 0.00}
{"conformer": "2", "shape": "C1-O2-C3-C4 -179°; O2-C3-C4-N5 60°; C3-C4-N5-H15 -153°; C3-C4-C6-O7 73°; C4-C6-O8-H17 -2°; hydrogen bond O8-H···N5 1.92 Å", "relative_energy_kcal_per_mol": 0.23}
{"conformer": "3", "shape": "C1-O2-C3-C4 -80°; O2-C3-C4-N5 -43°; C3-C4-N5-H15 -99°; C3-C4-C6-O7 47°; C4-C6-O8-H17 2°; hydrogen bond N5-H···O2 2.26 Å; hydrogen bond O8-H···N5 1.88 Å", "relative_energy_kcal_per_mol": 0.69}
{"conformer": "4", "shape": "C1-O2-C3-C4 177°; O2-C3-C4-N5 59°; C3-C4-N5-H15 -78°; C3-C4-C6-O7 35°; C4-C6-O8-H17 4°; hydrogen bond O8-H···N5 1.92 Å", "relative_energy_kcal_per_mol": 0.79}
{"conformer": "5", "shape": "C1-O2-C3-C4 177°; O2-C3-C4-N5 170°; C3-C4-N5-H15 75°; C3-C4-C6-O7 -135°; C4-C6-O8-H17 -8°; hydrogen bond O8-H···O2 1.79 Å", "relative_energy_kcal_per_mol": 1.84}

### COC[C@@H](OC)C(=O)O

{"conformer": "1", "shape": "C1-O2-C3-C4 179°; O2-C3-C4-O5 68°; C3-C4-O5-C6 -92°; C3-C4-C7-O8 51°; C4-C7-O9-H19 2°; hydrogen bond O9-H···O5 1.86 Å", "relative_energy_kcal_per_mol": 0.00}
{"conformer": "2", "shape": "C1-O2-C3-C4 -179°; O2-C3-C4-O5 -66°; C3-C4-O5-C6 -161°; C3-C4-C7-O8 80°; C4-C7-O9-H19 4°; hydrogen bond O9-H···O5 2.06 Å", "relative_energy_kcal_per_mol": 0.92}
{"conformer": "3", "shape": "C1-O2-C3-C4 83°; O2-C3-C4-O5 70°; C3-C4-O5-C6 -88°; C3-C4-C7-O8 54°; C4-C7-O9-H19 0°; hydrogen bond O9-H···O5 1.88 Å", "relative_energy_kcal_per_mol": 1.31}
{"conformer": "4", "shape": "C1-O2-C3-C4 76°; O2-C3-C4-O5 -78°; C3-C4-O5-C6 -167°; C3-C4-C7-O8 76°; C4-C7-O9-H19 176°", "relative_energy_kcal_per_mol": 1.87}
{"conformer": "5", "shape": "C1-O2-C3-C4 -174°; O2-C3-C4-O5 74°; C3-C4-O5-C6 -163°; C3-C4-C7-O8 -112°; C4-C7-O9-H19 -180°", "relative_energy_kcal_per_mol": 1.90}

### COC[C@@H]([SiH3])C(=O)O

{"conformer": "1", "shape": "C1-O2-C3-C4 174°; O2-C3-C4-Si5 170°; C3-C4-C6-O7 -38°; C4-C6-O8-H18 178°", "relative_energy_kcal_per_mol": 0.00}
{"conformer": "2", "shape": "C1-O2-C3-C4 -176°; O2-C3-C4-Si5 -43°; C3-C4-C6-O7 1°; C4-C6-O8-H18 180°", "relative_energy_kcal_per_mol": 0.05}
{"conformer": "3", "shape": "C1-O2-C3-C4 174°; O2-C3-C4-Si5 172°; C3-C4-C6-O7 -142°; C4-C6-O8-H18 -1°; hydrogen bond O8-H···O2 1.79 Å", "relative_energy_kcal_per_mol": 0.95}
{"conformer": "4", "shape": "C1-O2-C3-C4 -178°; O2-C3-C4-Si5 -56°; C3-C4-C6-O7 144°; C4-C6-O8-H18 -1°; hydrogen bond O8-H···O2 1.84 Å", "relative_energy_kcal_per_mol": 0.98}
{"conformer": "5", "shape": "C1-O2-C3-C4 -178°; O2-C3-C4-Si5 -54°; C3-C4-C6-O7 -151°; C4-C6-O8-H18 -180°", "relative_energy_kcal_per_mol": 1.15}

### COCC[C@@H](B(O)O)C(=O)O

{"conformer": "1", "shape": "C1-O2-C3-C4 166°; O2-C3-C4-C5 -69°; C3-C4-C5-B6 48°; C4-C5-B6-O7 85°; C5-B6-O7-H20 -1°; hydrogen bond O7-H···O10 2.09 Å", "relative_energy_kcal_per_mol": 0.00}
{"conformer": "2", "shape": "C1-O2-C3-C4 -178°; O2-C3-C4-C5 -175°; C3-C4-C5-B6 167°; C4-C5-B6-O7 170°; C5-B6-O7-H20 -4°; hydrogen bond O7-H···O10 2.06 Å", "relative_energy_kcal_per_mol": 3.67}
{"conformer": "3", "shape": "C1-O2-C3-C4 179°; O2-C3-C4-C5 176°; C3-C4-C5-B6 -59°; C4-C5-B6-O7 -70°; C5-B6-O7-H20 178°", "relative_energy_kcal_per_mol": 4.10}
{"conformer": "4", "shape": "C1-O2-C3-C4 166°; O2-C3-C4-C5 -61°; C3-C4-C5-B6 63°; C4-C5-B6-O7 64°; C5-B6-O7-H20 -180°", "relative_energy_kcal_per_mol": 6.15}
{"conformer": "5", "shape": "C1-O2-C3-C4 -177°; O2-C3-C4-C5 62°; C3-C4-C5-B6 62°; C4-C5-B6-O7 61°; C5-B6-O7-H20 178°", "relative_energy_kcal_per_mol": 7.76}